# Conformers (calculated, gas phase, atoms numbered as in the SMILES, hydrogens last, ±0.1 kcal/mol)

## COc1ccc([C@@H]2O[C@H]2C2CC2)cc1

conformer,shape,ΔE (kcal/mol)
1,C1-O2-C3-C4 1°; C5-C6-C7-O8 -158°; O8-C9-C10-C11 -100°,0.00
2,C1-O2-C3-C4 0°; C5-C6-C7-O8 18°; O8-C9-C10-C11 -100°,0.01
3,C1-O2-C3-C4 -179°; C5-C6-C7-O8 22°; O8-C9-C10-C11 58°,0.75
4,C1-O2-C3-C4 1°; C5-C6-C7-O8 16°; O8-C9-C10-C11 55°,0.76

## NCCNC(=O)OCO

conformer,shape,ΔE (kcal/mol)
1,H10-N1-C2-C3 -73°; N1-C2-C3-N4 -57°; C2-C3-N4-C5 -151°; C3-N4-C5-O6 3°; N4-C5-O7-C8 179°; hydrogen bond O9-H···O6 2.15 Å,0.00
2,H10-N1-C2-C3 -52°; N1-C2-C3-N4 -59°; C2-C3-N4-C5 99°; C3-N4-C5-O6 2°; N4-C5-O7-C8 -178°; hydrogen bond O9-H···O6 2.17 Å,1.11
3,H10-N1-C2-C3 -53°; N1-C2-C3-N4 -59°; C2-C3-N4-C5 99°; C3-N4-C5-O6 -1°; N4-C5-O7-C8 177°; hydrogen bond O9-H···O6 2.17 Å,1.17
4,H10-N1-C2-C3 73°; N1-C2-C3-N4 56°; C2-C3-N4-C5 165°; C3-N4-C5-O6 171°; N4-C5-O7-C8 -180°; hydrogen bond O9-H···O6 2.14 Å,1.28
5,H10-N1-C2-C3 170°; N1-C2-C3-N4 177°; C2-C3-N4-C5 -80°; C3-N4-C5-O6 -5°; N4-C5-O7-C8 177°; hydrogen bond O9-H···O6 2.17 Å,1.50